**Conformers, calculated (gas phase, atoms numbered as in the SMILES, hydrogens last, machine-learned potential, ±0.1 kcal/mol)**

**CCc1cc(/N=C/c2ccnc(N)c2)cnc1/C=N\O**

conformer: shape | ΔE (kcal/mol)
1: C1-C2-C3-C4 -99°; C4-C5-N6-C7 -138°; N6-C7-C8-C9 -178°; N11-C12-N13-H30 156°; N16-C17-C18-N19 1°; hydrogen bond O20-H···N16 1.73 Å | 0.00
2: C1-C2-C3-C4 -100°; C4-C5-N6-C7 -138°; N6-C7-C8-C9 2°; N11-C12-N13-H30 -154°; N16-C17-C18-N19 2°; hydrogen bond O20-H···N16 1.73 Å | 0.06
3: C1-C2-C3-C4 2°; C4-C5-N6-C7 138°; N6-C7-C8-C9 176°; N11-C12-N13-H30 -18°; N16-C17-C18-N19 0°; hydrogen bond O20-H···N16 1.72 Å | 0.51
4: C1-C2-C3-C4 1°; C4-C5-N6-C7 43°; N6-C7-C8-C9 1°; N11-C12-N13-H30 17°; N16-C17-C18-N19 0°; hydrogen bond O20-H···N16 1.72 Å | 0.97

**CCc1cc(/N=C\c2ccnc(N)c2)cnc1/C=N/O**

1: C1-C2-C3-C4 -96°; C4-C5-N6-C7 -119°; N6-C7-C8-C9 -153°; N11-C12-N13-H30 154°; N16-C17-C18-N19 176° | 0.00
2: C1-C2-C3-C4 97°; C4-C5-N6-C7 65°; N6-C7-C8-C9 -148°; N11-C12-N13-H30 18°; N16-C17-C18-N19 -176° | 0.12
3: C1-C2-C3-C4 -94°; C4-C5-N6-C7 124°; N6-C7-C8-C9 -33°; N11-C12-N13-H30 17°; N16-C17-C18-N19 173° | 0.38
4: C1-C2-C3-C4 -94°; C4-C5-N6-C7 122°; N6-C7-C8-C9 -28°; N11-C12-N13-H30 -155°; N16-C17-C18-N19 172° | 0.44
5: C1-C2-C3-C4 -96°; C4-C5-N6-C7 -120°; N6-C7-C8-C9 29°; N11-C12-N13-H30 18°; N16-C17-C18-N19 176° | 0.54

**CCc1cc(/N=C\c2ccnc(N)c2)cnc1/C=N\O**

1: C1-C2-C3-C4 -100°; C4-C5-N6-C7 -123°; N6-C7-C8-C9 -152°; N11-C12-N13-H30 17°; N16-C17-C18-N19 -1°; hydrogen bond O20-H···N16 1.73 Å | 0.00
2: C1-C2-C3-C4 -100°; C4-C5-N6-C7 -62°; N6-C7-C8-C9 147°; N11-C12-N13-H30 158°; N16-C17-C18-N19 1°; hydrogen bond O20-H···N16 1.73 Å | 0.11
3: C1-C2-C3-C4 -2°; C4-C5-N6-C7 55°; N6-C7-C8-C9 -142°; N11-C12-N13-H30 -158°; N16-C17-C18-N19 0°; hydrogen bond O20-H···N16 1.72 Å | 0.49
4: C1-C2-C3-C4 100°; C4-C5-N6-C7 60°; N6-C7-C8-C9 36°; N11-C12-N13-H30 156°; N16-C17-C18-N19 -1°; hydrogen bond O20-H···N16 1.73 Å | 0.51
5: C1-C2-C3-C4 -100°; C4-C5-N6-C7 -126°; N6-C7-C8-C9 -148°; N11-C12-N13-H30 -158°; N16-C17-C18-N19 0°; hydrogen bond O20-H···N16 1.73 Å | 0.54

**N#C[C@H](N)CS**

1: C2-C3-N4-H8 -63°; C2-C3-C5-S6 65°; C3-C5-S6-H12 -68° | 0.00
2: C2-C3-N4-H8 -55°; C2-C3-C5-S6 -61°; C3-C5-S6-H12 66° | 0.98
3: C2-C3-N4-H8 -51°; C2-C3-C5-S6 -169°; C3-C5-S6-H12 -51° | 1.02
4: C2-C3-N4-H8 63°; C2-C3-C5-S6 68°; C3-C5-S6-H12 81° | 1.19
5: C2-C3-N4-H8 179°; C2-C3-C5-S6 -178°; C3-C5-S6-H12 72° | 1.95

**NC(=O)[C@H]1S[C@H](OC(=O)c2cnon2)[C@H](N)[C@]1(O)Cl**

1: H20-N1-C2-O3 -165°; N1-C2-C4-S5 133°; S5-C6-O7-C8 67°; C6-O7-C8-O9 -1°; O7-C8-C10-C11 176° | 0.00
2: H20-N1-C2-O3 -179°; N1-C2-C4-S5 87°; S5-C6-O7-C8 173°; C6-O7-C8-O9 -5°; O7-C8-C10-C11 178°; hydrogen bond O18-H···O3 1.77 Å | 0.61
3: H20-N1-C2-O3 171°; N1-C2-C4-S5 74°; S5-C6-O7-C8 70°; C6-O7-C8-O9 -1°; O7-C8-C10-C11 179°; hydrogen bond O18-H···O3 1.85 Å | 0.92
4: H20-N1-C2-O3 170°; N1-C2-C4-S5 73°; S5-C6-O7-C8 71°; C6-O7-C8-O9 1°; O7-C8-C10-C11 10°; hydrogen bond O18-H···O3 1.83 Å | 1.79
5: H20-N1-C2-O3 -165°; N1-C2-C4-S5 133°; S5-C6-O7-C8 147°; C6-O7-C8-O9 3°; O7-C8-C10-C11 178° | 1.88

**NC(=O)[C@H]1S[C@H](OC(=O)c2cnon2)[C@H](N)[C@@]1(O)Cl**

1: H20-N1-C2-O3 8°; N1-C2-C4-S5 1°; S5-C6-O7-C8 67°; C6-O7-C8-O9 -1°; O7-C8-C10-C11 -180°; hydrogen bond O18-H···O3 1.96 Å | 0.00
2: H20-N1-C2-O3 7°; N1-C2-C4-S5 1°; S5-C6-O7-C8 68°; C6-O7-C8-O9 0°; O7-C8-C10-C11 10°; hydrogen bond O18-H···O3 1.95 Å | 2.12
3: H20-N1-C2-O3 167°; N1-C2-C4-S5 0°; S5-C6-O7-C8 174°; C6-O7-C8-O9 -5°; O7-C8-C10-C11 -179°; hydrogen bond O18-H···O3 2.00 Å | 2.42
4: H20-N1-C2-O3 -9°; N1-C2-C4-S5 126°; S5-C6-O7-C8 151°; C6-O7-C8-O9 3°; O7-C8-C10-C11 176°; hydrogen bond O18-H···N16 2.16 Å | 4.09
5: H20-N1-C2-O3 -9°; N1-C2-C4-S5 126°; S5-C6-O7-C8 152°; C6-O7-C8-O9 3°; O7-C8-C10-C11 -1°; hydrogen bond O18-H···N16 2.13 Å | 4.13